Geometry, computed (isolated molecules, Å, at the energy minimum):

15
C6H6O3
H 0.185 -0.769 -2.015
C 0.195 -1.066 0.167
O -2.108 -0.815 -0.495
H 0.593 3.122 2.000
C 0.564 -0.345 -1.093
C 0.762 1.875 0.115
C 0.851 1.095 -1.094
H -2.598 -1.820 1.486
C 0.668 2.536 1.119
C -1.296 -1.187 0.310
H 0.694 1.644 -2.014
H 0.593 -0.545 1.037
O 1.908 0.124 -1.164
O -1.633 -1.780 1.471
H 0.623 -2.069 0.171

Structure: C#C[C@H]1O[C@H]1CC(=O)O

15
C6H6O3
C -0.569 0.234 -0.485
H -1.049 -1.489 0.690
C 0.012 2.474 0.545
O -1.762 0.918 -0.114
C 0.505 3.570 0.472
H 0.939 4.536 0.398
C -0.594 -1.249 -0.270
H -0.597 0.739 1.650
C 0.784 -1.847 -0.325
H -0.117 0.584 -1.404
C -0.570 1.160 0.652
O 0.756 -3.172 -0.084
H 1.670 -3.479 -0.139
H -1.207 -1.733 -1.033
O 1.799 -1.244 -0.554

Structure: C#C[C@H]1O[C@@H]1CC(=O)O

21
C7H12ClN
C 0.832 0.197 0.161
C 1.104 -1.284 0.541
H -3.227 0.174 -0.957
C -2.528 0.388 -1.757
H 2.060 1.505 1.546
H 1.436 -1.959 -0.243
C -0.568 0.595 -0.199
H 3.138 -0.719 1.110
C -1.131 -0.080 -1.421
H -2.555 1.451 -1.966
N -1.289 1.432 0.438
Cl -3.121 -0.456 -3.220
H -0.775 1.804 1.236
H -0.463 0.103 -2.267
C 1.445 0.609 1.514
C 2.146 -0.767 1.556
H 2.210 -1.272 2.516
H -1.128 -1.162 -1.265
H 0.678 0.672 2.287
H 1.499 0.481 -0.657
H 0.239 -1.713 1.048

Structure: N=C(CCCl)C1CCC1

38
C13H18FN2O3P
O 2.436 -1.595 -3.380
H 2.441 1.187 0.135
H 4.137 -1.299 0.219
C 3.113 -1.518 -0.080
H 0.787 -0.930 -2.339
H 0.798 -2.728 -0.761
H -4.512 2.922 2.215
H 3.446 -0.137 -1.725
N 0.205 2.261 0.753
O 0.671 0.113 0.036
H -4.060 -0.777 1.012
C -4.539 0.110 1.419
H -0.386 4.084 1.498
H 2.481 -1.439 0.806
C 1.851 0.643 -0.602
C -2.091 1.356 1.967
C 1.631 -2.759 -1.465
H 3.758 -3.113 -1.396
F -1.540 -0.818 1.220
H -4.642 0.861 0.636
N -1.764 2.667 2.041
C -0.646 3.036 1.438
C 1.746 -1.393 -2.118
H -3.889 2.918 3.870
O 1.996 0.547 -3.939
C 2.605 -0.541 -1.159
C -4.431 2.336 3.128
H 2.922 -3.702 0.041
P -3.577 0.742 2.854
H -5.529 -0.171 1.776
H -5.425 2.115 3.516
H 2.973 -0.791 -5.117
H 1.549 1.329 -1.392
H 1.441 -3.542 -2.196
C 2.944 -2.905 -0.699
C -0.103 0.980 0.681
C 2.461 -0.535 -4.185
C -1.261 0.489 1.294

Structure: CP(C)c1ncnc(OC[C@H]2CCC[C@@H]2OC=O)c1F

27
C10H14N2O
N 0.514 -1.195 1.222
H 1.285 -1.718 1.597
H 1.466 3.902 0.786
H 0.186 -3.550 2.156
H -2.337 0.563 -0.710
H -0.396 -0.917 -1.081
H -1.577 -3.412 2.347
C 1.363 0.917 2.018
H 1.660 0.406 2.927
C 1.251 2.843 0.835
C -0.733 -1.760 1.319
C -1.712 0.681 -1.592
H -1.675 1.738 -1.861
H 0.324 2.784 -1.086
C -0.738 -3.224 1.683
C 0.570 0.263 -2.575
C 0.333 0.843 -0.159
H 1.569 -0.136 -2.398
N 1.645 2.214 1.946
H 0.673 1.304 -2.881
O -1.750 -1.142 1.083
H -0.889 -3.806 0.775
C 0.605 2.210 -0.214
C 0.722 0.194 1.013
C -0.308 0.139 -1.330
H -2.171 0.142 -2.420
H 0.122 -0.286 -3.403

Structure: CC(=O)Nc1cnccc1C(C)C

22
C8H11NOS
H -0.078 2.726 0.834
H -0.261 -0.180 2.036
C -0.254 -0.374 -1.541
C 1.104 0.151 -1.188
C -1.393 0.148 -1.080
N 1.447 -1.939 0.045
C -0.099 1.863 0.182
H 1.629 0.443 -2.102
C -1.447 1.300 -0.131
H 2.024 -2.579 0.559
H -0.295 -1.205 -2.235
H -1.640 -0.706 3.018
C 2.044 -0.876 -0.549
H -1.422 -1.378 1.395
H -2.345 -0.267 -1.388
H -2.094 2.082 -0.539
H 0.449 -1.990 0.127
S -2.344 0.852 1.403
C -1.305 -0.486 2.007
O 3.249 -0.719 -0.566
C 1.041 1.346 -0.278
H 1.991 1.785 -0.005

Structure: CS[C@@H]1C=C[C@H](C(N)=O)C=C1